Enthalpies of isomers of C8H17N3O2, computed (isolated molecules, 298.15 K, ±2 kJ/mol)

isomer                                 relative enthalpy (kJ/mol)
CN(C)[C@@H]1C[C@@H](N)CN[C@@H]1C(=O)O  113.5
CCCNC(=O)[C@@H](CN)CC(N)=O             0.0